Molecules heated until they break, 1.5 ps at each temperature, computed

SMILES	first breaks at (K)	bonds broken	pieces
SSSSS[Si](SSSSS)(SSSSS)SSSSS	2500	S–S and S–Si	SiH2S11, HS5 and HS4
[N-]=[N+]=Nc1ccc(C(=O)B2NBNBN2C(=O)c2ccc(N=[N+]=[N-])cc2)cc1	2500	C~C and N=N	C14H12B3N7O2 and N2 (nitrogen)
CC(C)(C)C#CNC(=O)C=Cc1ccc2c(c1)C1(COF)c3cc(C(F)(F)F)ccc3C2(C23CC(C(C)(C)C(C)(C)C)(C2)C3)c2cc([SiH2]N=[N+]=[N-])ccc21	3200	5 C–C and F–O	C38H35F3N4OSi, C4H9, CH2O and F
NC12CC3CC(BSSSC4CCCCC4)(C1)CC(NNNO)(C3)C2	2500	N–N	C16H29BN3S3 and H2NO

---

SMILES,first breaks at (K),bonds broken,pieces
CC(C)(C)CC1CCCC(N=NC#N)C1,2500,2 C–N,"C11H21, N2 and CN"
N#Cc1ccc(C23CC(B4NBN([SiH2]Br)BN4)(C2)C3)cc1,4000,2 C–C and 2 Si–H,C12H14B3BrN4Si and H2 (hydrogen)
CC(C)(C)C(C)(C)[Si]1(C23CC(/C=C/C(F)(F)F)(C2)C3)O[SiH2]O[SiH2]O1,4000,6 C–C and C–Si,"C7H8F3, C3H7O3Si3, C4H9 and CH3"
O=[N+]([O-])C=C[PH]1=N[PH2]=N[PH](NNSF)=N1,3200,2 C–H and C–N,C2H7FN5P3S and HNO2
ONNc1ccccc1[SiH2]O,3200,N–N,C6H8NOSi and H2NO
O=C(O)C(=O)c1ccc(NC#C/N=N/BO)cc1,4000,"B–N, C–C, 2 C–N, C–O, C≡C and N=N","C7H5NO, CH2BNO, CO, HO and CN"
O=C(O)PC#COC(=O)C1COC(C(=O)OC#CPC(=O)O)COC(C(=O)OC#CPC(=O)O)CO1,2500,C–C and C–O,"C14H13O11P2, C3H2O3P and CO"
BC#CSN=NC1COC(c2ccc(C(=O)OC)cc2)COCCO1,1000,C–N and N–S,C16H19BO5S and N2
C[SiH2]C#CNSC12CC(C#N)(C1)C2,3200,"3 C–C, C–H and N–S",C6H6NS and C3H6NSi
[SiH3]C1CC12CC2[SiH3],4000,"2 C–C, C–Si and 3 Si–H","C5H6Si, H3Si, H2 and H"
NN[SiH2]c1ccc2c(c1)C1([SiH2]NN)c3ccc([SiH2]NN)cc3C2([SiH2]NN)c2cc([SiH2]NN)ccc21,4000,3 N–N and 3 Si–H,"C20H27N7Si5, 3 H2N and H"
O=CPc1ccc(N2BN(C(F)(F)OOOC(=O)O)BNB2C23CC(OC(=O)NO)(C2)C3)cc1,2500,C–O and O–O,"C14H17B3F2N4O6P, CO2 (carbon dioxide) and HO"
BSC1CCCC(SB)C1,4000,B–H and C–H,C6H12B2S2 and 2 H
C=CC(C)(C)Sc1cc2ccc3c(PNNCl)cc(SSOC4CCCCC4)c4ccc(c1Cl)c2c34,1800,Cl–N and N–H,C27H28ClN2OPS3 and HCl (hydrogen chloride)
[N-]=[N+]=NC(=O)[SiH2]C=CC1COC(C=C[SiH2]C(=O)N=[N+]=[N-])COC(C=C[SiH2]C(=O)N=[N+]=[N-])CO1,1800,3 N=N,C15H21N3O6Si3 and 3 N2 (nitrogen)
CC(C)(C)BSC(C)(C)C12CC(PNNC#C[N+](=O)[O-])(C1)C2,3200,"C–C, C–H, C–N, C–P, C≡C, N=O, N–H and N–N","C12H25BNPS, CN, CO and NO"
O=C(ONO)C12CC(Cl)(C1)C2,3200,3 C–C and N–O,"C5H6Cl, H2NO and CO2 (carbon dioxide)"
COC(C)(C)BC12CC(S(=O)(=O)NNCC(C)(C)C)(C1)C2,2500,"C–C, C–S and N–S",C9H16BO3S and C5H13N2
CC(C)(NNCN)c1cc(OSSN)c2ccc3cc(C(F)(F)Cc4ccc(C5CC5)cc4)c(C(=O)O)c4ccc1c2c34,2500,O–S,C32H30F2N3O3 and H2NS2
CC(C)(C)Nc1ccc(C2COCCOC(c3ccc(NC(C)(C)C)cc3)CO2)cc1,3200,C–C,C25H35N2O3 and CH3

---

| SMILES | first breaks at (K) | bonds broken | pieces |
| --- | --- | --- | --- |
| COOOC12C3(OOCPC4CC4)C4C5(SSP)C(C(=O)C(F)(F)c6ccc([N+](=O)[O-])cc6)(C41C1CC1)C2([N+](=O)[O-])C35C(F)(F)PSC12CC3CC(CC(C3)C1)C2 | 1000 | C–C and O–O | C34H36F4N2O8P3S3 and CH3O2 |
| FCC12C3C4(CF)C1(CF)C1C2(CF)C3(CF)C14CF | 3200 | 3 C–C, C–F and C–H | C14H13F5 and HF |
| COOC(=O)C(=O)C(F)(F)S(=O)(=O)C(F)(F)C(=O)C(=O)OOC | 1800 | 3 C–C, 2 C–S and 2 O–O | 2 CH3O, C2F2O, 2 CO2 (carbon dioxide), CF2 (difluorocarbene), SO2 and CO (carbon monoxide) |
| O=C(O)SCC#CC1COCCOC(C23CC4CC(CC(C4)C2)C3)CO1 | 4000 | C–C, 3 C–O and C–S | C11H16O, C7H10O2, CH2O and COS |
| BNC(=O)C(F)(F)NC(SSSC=C)C12CC(C)(C1)C2 | 3200 | B–H, 3 C–C, 2 C–N and S–S | C7H10S, C2H3S2, CHF2N, BH2N, CO (carbon monoxide) and H |
| Clc1c(Cl)c(Cl)c2c(Cl)c(Cl)c(Cl)c(Cl)c2c1Cl | none up to 4000 | none | C10Cl8 |
| FC(F)(F)c1cc(C(F)(F)F)c2c(C(F)(F)F)c(C(F)(F)F)c(C(F)(F)F)c(C(F)(F)F)c2c1C(F)(F)F | 4000 | C–C and C–F | C16HF17, CF3 and F |
| SN/C=C/c1ccc(-c2c(Nc3ccccc3)csc2C23CC4CC(CC(C4)C2)C3)cc1 | 4000 | C~C, C–H, C–N and N–S | C22H23NS, C6H6N and HS |
| CC(C)(C)Pc1cc(C23CC(C(=O)C4CCCCC4)(C2)C3)c2ccc3cccc4ccc1c2c43 | 4000 | C~C, 7 C–C, 4 C–H, C–P and P–H | C18H8P, C4H8, C4H7, C3H3, C2H4 and 5 other small pieces |
| BrC#CC=Cc1c(C=CC#CBr)c(C=CC#CBr)c2c(C=CC#CBr)c(C=CC#CBr)c(C=CC#CBr)c(C=CC#CBr)c2c1C=CC#CBr | 4000 | Br–C, C~C, C–C and 3 C–H | C42H16Br7 and Br |
| CSOC(=O)OONSC(=O)Cl | 1000 | C–O and O–O | CHClNO2S, CH3OS and CO2 |
| O=C(OP)c1ccc2ccc3c(C(=O)OP)ccc4ccc1c2c43 | 4000 | 2 C–C, C–O and O–P | C16H8, PH2O, CO2 (carbon dioxide), H2P and CO |

---

SMILES                                                                                 first breaks at (K)  bonds broken                                      pieces
CC(C)([SiH2]C12CC(Nc3ccc([N+](=O)[O-])cc3)(C1)C2)C12CC3CC(CC(C3)C1)C2                  4000                 3 C~C, 7 C–C, 2 C–H, 2 C–N, 2 C–Si, N–O and Si–H  C10H16Si, C6H4O, C3H5, C3H4, C2H4N and 2 other small pieces
CC(C)(C)SSNC12CC(N3B(OO/N=N/[N+](=O)[O-])NB(C(F)(F)C(F)(F)SO)N(S)B3C=Cc3ccccc3)(C1)C2  1000                 N–N and N–O                                       C19H26B3F4N4O3S4, NO2 and N2 (nitrogen)
O=[N+]([O-])C12CC([N+](=O)[O-])(C1)C2                                                  3200                 3 C–C, C–H and 2 C–N                              C3H4, C2H2 and 2 NO2
O=C(NC12CC(NC(=O)c3ccc(C4CCCCC4)cc3)(C1)C2)c1ccc(C2CCCCC2)cc1                          4000                 3 C–C, C–H and 2 C–N                              C13H16NO, C12H15, C5H7N and CO
c1ccc(C2C(c3ccccc3)C(c3ccccc3)C2c2ccccc2)cc1                                           3200                 2 C–C                                             2 C14H12
O=[N+]([O-])C(F)(F)C12CC3CC(CC(NNOOC4CCCCC4)(C3)C1)C2                                  1000                 O–O                                               C11H16F2N3O3 and C6H11O
C[SiH2][SiH]([SiH](SC12CC(NN=[N+]=[N-])(C1)C2)C(=O)C12CC(PS)(C1)C2)C(F)(F)F            1800                 C–N, C–S, C–Si, N=N and N–H                       C6H8OPS, C2H7F3SSi3, C5H6, 2 N2 (nitrogen) and H
COPC=C[SiH2]C=CPOC                                                                     4000                 2 C–H, C–P, 2 O–P and Si–H                        C4H8PSi, 2 CH2O, HP and H
[N-]=[N+]=Nc1sc(N=[N+]=[N-])c(N=[N+]=[N-])c1N=[N+]=[N-]                                1800                 C~S and 2 N=N                                     C4N8S and 2 N2 (nitrogen)
O=C(O)PC(=O)S(=O)(=O)C(=O)PC(=O)O                                                      1800                 2 C–P and 2 C–S                                   2 CH2O2P, SO2 and 2 CO
O=C(NBr)P[Si]1(PC(=O)NBr)O[Si](PC(=O)NBr)(PC(=O)NBr)O[Si](PC(=O)NBr)(PC(=O)NBr)O1      3200                 3 Br–N, C=O, 3 C–N, 3 C–P, 2 P–H and 3 P–Si       C2H3Br2NO6P3Si3, CH2BrNOP, CH2NP, PH2N, 2 HNBr and 3 other small pieces
PC1CC(P)C1                                                                             4000                 2 C–C and P–H                                     C2H5P, C2H4P and H
O=C(NNC(F)(F)c1c(Nc2ccc(OOC(F)(F)F)cc2)ccc2ccccc12)OO                                  2500                 O–O                                               C18H14F2N3O4 and CF3O
O=C(O)SSN(NN/C=C/c1ccc(C2CCCCC2)cc1)NC(F)(F)NO                                         2500                 C–N, C–S, 2 N–N and O–H                           C14H19N2, CHF2N, HNS2, H2NO and CO2
CC(C)(C#CSc1ccc2c(c1)C1c3ccccc3C2c2cc(S/C=C/c3ccccc3)ccc21)C(F)(F)F                    4000                 C–C and C–S                                       C28H19S, C5H6S and CF3
O=C(OSS[N+](=O)[O-])c1ccc(-c2cc(C(=O)O)c3ccc4c(C=CBr)ccc5ccc2c3c54)cc1                 1800                 N–S                                               C26H14BrO4S2 and NO2
C=CS[SiH2][SiH]([SiH2]SC=C)[SiH2]SC=C                                                  3200                 S–Si                                              C4H13S2Si4 and C2H3S
FS[SiH2]NNN(NN[SiH2]SF)NN[SiH2]SF                                                      1800                 F–S, N–N and N–Si                                 Si2H8N5S2F2 and SiH4N2SF
O=[N+]([O-])C#CBP[Si](PBC#C[N+](=O)[O-])(PBC#C[N+](=O)[O-])PBC#C[N+](=O)[O-]           3200                 B–C, B–P and C–N                                  C6H7B3N3O6P4Si, C2HB and NO2
BNC(=O)c1csc(C#N)c1C(=O)O                                                              2500                 O–H                                               C7H4BN2O3S and H

---

| SMILES | first breaks at (K) | bonds broken | pieces |
| --- | --- | --- | --- |
| COC(CSO)C(=O)C(N)=O | 4000 | 3 C–C, C–N and C–O | CH3OS, CH3, CHO, H2N and 2 CO (carbon monoxide) |
| CONC(=O)C(N=N[SiH2]N=[N+]=[N-])(OOC(=O)C(F)(F)F)C(=O)OOOC1CCCCC1 | 1000 | C–C, C–N, N–Si and 2 O–O | C4H6N4O5Si, C6H11O2, CF3, CO2 (carbon dioxide) and N2 |
| NSSNBC1CCCCC1 | 4000 | B–C, 3 C–C, 4 C–H and N–S | C3H7, H2NS2, BH2N, C2H2 and CH2 |
| O=[N+]([O-])[PH]1=NP(C=CS)(C2CCCCC2)=NP(N=NCl)(C23CC4CC(CC(C4)C2)C3)=N1 | 1000 | Cl–N and N–P | C18H30N4O2P3S, N2 (nitrogen) and Cl |
| COSSN(C=O)C/C=C/CO | 3200 | C–H, 2 C–N and S–S | C4H7O, CH3OS, NS, CO and H |
| FC(F)(SN[SiH3])B1NBN(C(F)(F)SN[SiH3])B(C(F)(F)SN[SiH3])N1 | 4000 | 3 C–S | C3H3B3F6N3 and 3 SiH4NS |
| O=C(O)PN(BS)BNNOO[SiH3] | 1800 | O–O | CH7B2N3O3PS and SiH3O |
| C=CC(=O)BC(BC(=O)C=C)BC(=O)C=C | 2500 | 3 B–H and C–H | C10H11B3O3 and H2 |
| O=CC(C(=O)O[SiH3])([N+](=O)[O-])C(F)(F)C1CC1 | 3200 | C–N | C7H9F2O3Si and NO2 |
| O=C(NNO)c1ccc(C2CC23CC3c2ccc(C(=O)NNO)cc2)cc1 | 3200 | 2 C–C, C–H, N–N and O–H | C18H17N2O2, CHNO, HNO and H |
| [N-]=[N+]=NNC(=O)SC(=O)C1COC(C(=O)SC(=O)NN=[N+]=[N-])COC(C(=O)SC(=O)NN=[N+]=[N-])CO1 | 1800 | 3 C–N, 2 C–S, 3 N=N and 2 N–H | C10H10O7S3, HN2, 5 N2, 2 CO and H |
| BPBBc1ccc2c(c1)C1c3ccccc3C2(BBPB)c2ccccc21 | 2500 | B–B, 8 B–H and B–P | C20H21B6P2 and H |
| OBC12CC(BO)(C1)C2 | 3200 | 2 B–C, 3 C–C, C–H and O–H | C5H8BO, BHO and H |
| Br[SiH2]C12c3ccccc3C(C34CC5CC(CC(C5)C3)C4)(c3ccccc31)c1cc(OOC3CCCCC3)ccc12 | 1800 | O–O | C30H28BrOSi and C6H11O |
| FC(F)(F)[SiH2]C12CC(C34CC5CC(CC(C5)C3)C4)(C1)C2 | 4000 | 4 C–C, 2 C–F, C–H and 2 Si–H | C14H19F3Si and C2H4 |
| CC(C)(CC(=O)C(F)(F)Br)S/C=C/O | 4000 | Br–C, 2 C–C and C–S | C4H8, C2H3OS, CF2 (difluorocarbene), CO and Br |
| N#CB1NBN(N[SiH2]Cl)B(PC(=O)Nc2ccc(N)cc2)N1NO | 3200 | B–C, C–N, C–P, N–N and O–H | CH6B3ClN5PSi, C6H7N2, H2NO and CO |
| C1CCC(C23CC(C4CCCCC4)(C2)C3)CC1 | 3200 | 3 C–C | C11H17 and C6H11 |
| O=C(O)C1C(Br)CC1N/C=C/BNO | 3200 | Br–C, C–H and C–N | C5H6O2, C2H6BN2O and Br |
| O=C(BN=NS(=O)(=O)SSOO)NS | 1000 | B–N, N–S, O–O and S–S | CH4BNO3S3, SO2 (sulfur dioxide) and N2 (nitrogen) |

---

SMILES                                                                                           first breaks at (K)  bonds broken               pieces
O=C(OP)c1ccc(S(=O)(=O)c2ccc(C(=O)OP)cc2)cc1                                                      4000                 C–C, C–H and 2 O–P         C13H12O4P2S and CO2
CC(C)(C)C12C3C4(C(C)(C)C)C1C1(C(C)(C)C)C2(C(C)(C)C)C3(C(C)(C)C)C41C(C)(C)C                       2500                 5 C–C                      C27H44, C4H9 and CH3
O=C(NNNNc1cc2ccc(NNNNC(=O)OP)c(NNNNC(=O)OP)c2cc1NNNNC(=O)OP)OP                                   2500                 3 N–H and 3 N–N            C12H19N12O4P2, 2 CH4NO2P, N2 and H
O=C(PCN(CPC(=O)c1ccccc1)CPC(=O)c1ccccc1)c1ccccc1                                                 3200                 C–N and C–P                C9H10NOP, C8H8OP and C7H6OP
O=CNC(=O)/N=N/OO[SiH](OO/N=N/C(=O)NC=O)[Si](OO/N=N/C(=O)NC=O)(OO/N=N/C(=O)NC=O)OO/N=N/C(=O)NC=O  1000                 C–H, 2 C–N and 2 O–O       C6H7N9O14Si2, C2H2N3O3, CHNO, N2O (nitrous oxide), CO (carbon monoxide) and H
N#CNC(=O)C1COC(C(=O)c2ccc(SSC(F)(F)F)cc2)COC(NNNC2CC2)CO1                                        2500                 C–C, C–O and N–N           C15H13F3N3O4S2, C3H7N2 and CH2O
CSS[SiH2]c1ccc(C23CC(SSC45CC6CC(CC(C6)C4)C5)(C2)C3)cc1                                           3200                 2 C–C and C–S              C12H15S2Si and C10H15S2
ONC1C(NO)C(NO)C1NO                                                                               3200                 3 C–C and 4 N–O            C2H4N2, CH3NO, CH2N and 3 HO
COOC(=O)OC(=O)[Si](CNN/N=N/C#N)(C(=O)C=O)C(=O)NO                                                 1800                 C–O and C–Si               C7H10N6O8Si and CO (carbon monoxide)
CC(C)(B/C=C/C=O)S(=O)(=O)C(C)(C)B/C=C/C=O                                                        3200                 B–H and 2 C–S              C6H10BO3S and C6H10BO
FC(F)(N/C=C/C12CC3CC(CC(C3)C1)C2)c1ccc(OS)s1                                                     2500                 O–S                        C17H20F2NOS and HS
C=C[SiH2]SSN=NNN=NSS[SiH2]C=C                                                                    1800                 N–N and N–S                C2H6N3S2Si, C2H5S2Si and N2
CONc1c(COOC(F)(F)F)c(PC(=O)O)c(C(=O)NBr)c(NB[SiH3])c1C12CC3CC(CC(C3)C1)C2                        1800                 C–H and N–O                C20H27BBrF3N3O5PSi and CH2O
ON=N[SiH](N=NO)[SiH](N=NO)N=NO                                                                   1000                 3 N–O and 3 N–Si           Si2H6N2O4 and 3 N2
C=CB[SiH](BC=C)BC=C                                                                              3200                 B–C, B–H, 2 B–Si and Si–H  C4H7B2Si, C2H5B and H
O=Cc1ccc(NC23C4C5C2C2(Nc6ccc(C=O)cc6)C3C4(Nc3ccc(C=O)cc3)C52Nc2ccc(C=O)cc2)cc1                   3200                 4 C–C and C–N              C29H22N3O3 and C7H6NO
O=CC12CC3CC(C1)CC(C=O)(C3)C2                                                                     4000                 2 C–C and C–H              C11H15O, CO and H
CO[SiH](C#CBr)Nc1ccccc1                                                                          none up to 4000      none                       C9H10BrNOSi
C=CB1NB(SSO)NB(C=CN)N1C/C=C/S                                                                    4000                 S–S                        C7H14B3N4S2 and HSO
O=CC(=O)P1(C(=O)C=O)=NP(C(=O)C=O)(C(=O)C=O)=NP(C(=O)C=O)(C(=O)C=O)=N1                            2500                 5 C–C, 4 C–H and 5 C–P     C2H2N3O2P3, CHO, 9 CO (carbon monoxide) and 3 H